**Computed isomers (gas phase, 298.15 K)**

C8H13NO (±0.5 kcal/mol)

isomer: relative enthalpy (kcal/mol)
- CC(C)[C@H](C#N)C[C@@H]1CO1: 29.6
- N#C[C@H](CO)CC1CCC1: 25.8
- CC[C@H](C#N)CCC(C)=O: 0.0

C10H10BNO4 (±0.3 kcal/mol)

- C=C(/C=C\c1ccc([N+](=O)[O-])cc1)B(O)O: 1.8
- C=C(/C=C/c1ccc([N+](=O)[O-])cc1)B(O)O: 0.0

C10H11NO2Si (±0.6 kcal/mol)

- O=[N+]([O-])c1ccc([C@H]2[C@@H]3[C@@H]([SiH3])[C@H]23)cc1: 128.9
- CC(=O)CO[SiH2]c1ccc(C#N)cc1: 0.0

C5H11NO (±0.17 kcal/mol)

- CN(C)C/C=C/O: 5.2
- CN(C)C/C=C\O: 0.0

C10H6F3NO (±0.2 kcal/mol)

- N#C/C=C\c1cccc(OC(F)(F)F)c1: 0.1
- N#C/C=C/c1cccc(OC(F)(F)F)c1: 0.0

C4H8BNO2 (±0.18 kcal/mol)

- C/C=C\C=N/B(O)O: 3.1
- C/C=C\C=N\B(O)O: 2.2
- C/C=C/C=N\B(O)O: 0.9
- C/C=C/C=N/B(O)O: 0.0

C15H16OS (±0.7 kcal/mol)

- Cc1ccc(Cc2cccc([S@](C)=O)c2)cc1: 3.8
- C[S@](=O)c1cccc(CCc2ccccc2)c1: 3.8
- CSCOc1cccc(Cc2ccccc2)c1: 0.8
- CSc1cccc(OCCc2ccccc2)c1: 0.0

C14H20N2O2 (±0.3 kcal/mol)

- O=C(Cc1ccon1)[C@]12CCCC[C@@H]1CCCN2: 0.1
- O=C(Cc1ccon1)[C@]12CCCC[C@H]1CCCN2: 0.0